## Reaction enthalpies from bond strengths, computed (isolated molecules, 298.15 K, bond dissociation enthalpies in kJ/mol, ±2 kJ/mol)

CCNCC(F)(F)F + hydrogen sulfide, S → FC(F)(F)CNCCS + hydrogen, [H][H]: ΔH 56 kJ/mol
  broken: C-H in CCNCC(F)(F)F 426, S-H in hydrogen sulfide, S 380
  formed: C-S in FC(F)(F)CNCCS 315, H-H in hydrogen, [H][H] 435

CCNCC1CC1 + bromine, BrBr → BrCC1CC1 + CCNBr: ΔH 31 kJ/mol
  broken: C-N in CCNCC1CC1 335, Br-Br in bromine, BrBr 192
  formed: C-Br in BrCC1CC1 288, N-Br in CCNBr 208

CCNCCO + hydrogen peroxide, OO → CCNCC(O)O + water, O: ΔH -311 kJ/mol
  broken: C-H in CCNCCO 393, O-O in hydrogen peroxide, OO 210
  formed: C-O in CCNCC(O)O 418, H-O in water, O 496